# Reaction energies, computed (gas phase, 298.15 K, ±1.8 to 6 kJ/mol)

reaction: reaction enthalpy (kJ/mol)
- N#Cc1nnn(C(COCN)=Nc2ccc(C(Cl)OC=O)nc2)n1 + ClCl (chlorine) → N#Cc1nnn(C(COCN)=Nc2ccc(C(Cl)OC=O)nc2Cl)n1 + Cl (hydrogen chloride): -116
- N#Cc1nnn(C(COCN)=Nc2ccc(C(Cl)OC=O)nc2)n1 + C (methane) → C#N (hydrogen cyanide) + Cc1nnn(C(COCN)=Nc2ccc(C(Cl)OC=O)nc2)n1: -10
- N#Cc1nnn(C(COCN)=Nc2ccc(C(Cl)OC=O)nc2)n1 + O[N+](=O)[O-] (nitric acid) → N#Cc1nnn(C(COCN)=Nc2cnc(C(Cl)OC=O)cc2[N+](=O)[O-])n1 + O (water): -100
- N#Cc1nnn(C(COCN)=Nc2ccc(C(Cl)OC=O)nc2)n1 + [H][H] (hydrogen) → N#Cc1nnn(C(COCN)Nc2ccc(C(Cl)OC=O)nc2)n1: -123
- N#Cc1nnn(C(COCN)=Nc2ccc(C(Cl)OC=O)nc2)n1 + O (water) → NCOCC(=Nc1ccc(C(Cl)OC=O)nc1)n1nnc(C(N)=O)n1: -94
- N#Cc1nnn(C(COCN)=Nc2ccc(C(Cl)OC=O)nc2)n1 + ClCl (chlorine) → N#Cc1nnn(C(COCN)=Nc2cnc(C(Cl)OC=O)c(Cl)c2)n1 + Cl (hydrogen chloride): -101
- N#Cc1nnn(C(COCN)=Nc2ccc(C(Cl)OC=O)nc2)n1 + ClCl (chlorine) → N#Cc1nnn(C(COC(N)Cl)=Nc2ccc(C(Cl)OC=O)nc2)n1 + Cl (hydrogen chloride): -123
- N#Cc1nnn(C(COCN)=Nc2ccc(C(Cl)OC=O)nc2)n1 + O[N+](=O)[O-] (nitric acid) → N#Cc1nnn(C(COCN)=Nc2ccc(C(Cl)OC=O)nc2[N+](=O)[O-])n1 + O (water): -104
- COC1CCC1c1ccc(C(F)(F)F)cc1 + [H][H] (hydrogen) → CCC(Cc1ccc(C(F)(F)F)cc1)OC: -133
- COC1CCC1c1ccc(C(F)(F)F)cc1 + C (methane) → COC1CCC1c1ccc(C)cc1 + FC(F)F (fluoroform): 24
- COC1CCC1c1ccc(C(F)(F)F)cc1 + ClCl (chlorine) → FC(F)(F)c1ccc(C2CCC2OCCl)cc1 + Cl (hydrogen chloride): -135
- COC1CCC1c1ccc(C(F)(F)F)cc1 + [H][H] (hydrogen) → COC(C)C(C)c1ccc(C(F)(F)F)cc1: -136
- COC1CCC1c1ccc(C(F)(F)F)cc1 + ClCl (chlorine) → COC1CCC1(Cl)c1ccc(C(F)(F)F)cc1 + Cl (hydrogen chloride): -119
- COC1CCC1c1ccc(C(F)(F)F)cc1 + ClCl (chlorine) → COC1CCC1c1ccc(C(F)(F)F)cc1Cl + Cl (hydrogen chloride): -119
- COC1CCC1c1ccc(C(F)(F)F)cc1 + O[N+](=O)[O-] (nitric acid) → COC1CCC1c1ccc(C(F)(F)F)c([N+](=O)[O-])c1 + O (water): -95
- COC1CCC1c1ccc(C(F)(F)F)cc1 + ClCl (chlorine) → COC1CCC1c1ccc(C(F)(F)F)c(Cl)c1 + Cl (hydrogen chloride): -111
- C=C(C)C(CN)CS(C)(=O)=O + O (water) → CC(CO)C(CN)CS(C)(=O)=O: -42
- C=C(C)C(CN)CS(C)(=O)=O + C (methane) → C=CC (propene) + CC(CN)CS(C)(=O)=O: 17
- C=C(C)C(CN)CS(C)(=O)=O + Cl (hydrogen chloride) → CC(CCl)C(CN)CS(C)(=O)=O: -50
- C=C(C)C(CN)CS(C)(=O)=O + ClCl (chlorine) → C=C(CCl)C(CN)CS(C)(=O)=O + Cl (hydrogen chloride): -117
- C=C(C)C(CN)CS(C)(=O)=O + C (methane) → C=C(C)CCS(C)(=O)=O + CCN (ethylamine): 17
- C=C(C)C(CN)CS(C)(=O)=O + ClCl (chlorine) → C=C(C)C(CN)C(Cl)S(C)(=O)=O + Cl (hydrogen chloride): -103
- C=C(C)C(CN)CS(C)(=O)=O + BrBr (bromine) → CC(Br)(CBr)C(CN)CS(C)(=O)=O: -112
- C=C(C)C(CN)CS(C)(=O)=O + Br (hydrogen bromide) → CC(CBr)C(CN)CS(C)(=O)=O: -57
- NCC(O)CS → NC=CCS + O (water): 30
- NCC(O)CS + ClCl (chlorine) → NC(Cl)C(O)CS + Cl (hydrogen chloride): -148
- NCC(O)CS → NCC(=O)CS + [H][H] (hydrogen): 70
- NCC(O)CS + C (methane) → CC(O)CN + CS (methanethiol): 14
- NCC(O)CS + ClCl (chlorine) → NCC(O)C(S)Cl + Cl (hydrogen chloride): -119
- NCC(O)CS → NCC=CS + O (water): 52
- NCC(O)CS + C (methane) → CC(O)CS + CN (methylamine): 21
- CN(C)c1cc(-c2ccccc2)nc(C(N)=O)n1 + ClCl (chlorine) → CN(C)c1cc(-c2cccc(Cl)c2)nc(C(N)=O)n1 + Cl (hydrogen chloride): -122
- CN(C)c1cc(-c2ccccc2)nc(C(N)=O)n1 + ClCl (chlorine) → CN(CCl)c1cc(-c2ccccc2)nc(C(N)=O)n1 + Cl (hydrogen chloride): -131
- CN(C)c1cc(-c2ccccc2)nc(C(N)=O)n1 + ClCl (chlorine) → CN(C)c1nc(C(N)=O)nc(-c2ccccc2)c1Cl + Cl (hydrogen chloride): -82
- CN(C)c1cc(-c2ccccc2)nc(C(N)=O)n1 + O[N+](=O)[O-] (nitric acid) → CN(C)c1nc(C(N)=O)nc(-c2ccccc2)c1[N+](=O)[O-] + O (water): -80
- CN(C)c1cc(-c2ccccc2)nc(C(N)=O)n1 + O (water) → CN(C)c1cc(-c2ccccc2)nc(C(=O)O)n1 + N (ammonia): 17
- CN(C)c1cc(-c2ccccc2)nc(C(N)=O)n1 + C (methane) → Cc1nc(-c2ccccc2)cc(N(C)C)n1 + NC=O (formamide): 26
- CN(C)c1cc(-c2ccccc2)nc(C(N)=O)n1 + O[N+](=O)[O-] (nitric acid) → CN(C)c1cc(-c2cccc([N+](=O)[O-])c2)nc(C(N)=O)n1 + O (water): -127
- CC(C)(C)C1CC(S)C1 + [H][H] (hydrogen) → CC(CCS)C(C)(C)C: -121
- CC(C)(C)C1CC(S)C1 + ClCl (chlorine) → CC(C)(C)C1(Cl)CC(S)C1 + Cl (hydrogen chloride): -131
- CC(C)(C)C1CC(S)C1 + ClCl (chlorine) → CC(C)(CCl)C1CC(S)C1 + Cl (hydrogen chloride): -120
- CC(C)(C)C1CC(S)C1 + [H][H] (hydrogen) → CC(S)CCC(C)(C)C: -135
- CC(C)(C)C1CC(S)C1 + C (methane) → CC (ethane) + CC(C)C1CC(S)C1: 17
- CC(=O)Nc1ccc2cnncc2c1C + ClCl (chlorine) → CC(=O)Nc1ccc2c(Cl)nncc2c1C + Cl (hydrogen chloride): -125
- CC(=O)Nc1ccc2cnncc2c1C + ClCl (chlorine) → CC(=O)Nc1ccc2cnncc2c1CCl + Cl (hydrogen chloride): -117
- CC(=O)Nc1ccc2cnncc2c1C + O (water) → CC(=O)O (acetic acid) + Cc1c(N)ccc2cnncc12: -3
- CC(=O)Nc1ccc2cnncc2c1C + ClCl (chlorine) → Cc1c(NC(=O)CCl)ccc2cnncc12 + Cl (hydrogen chloride): -113
- CC(=O)Nc1ccc2cnncc2c1C + O[N+](=O)[O-] (nitric acid) → CC(=O)Nc1cc([N+](=O)[O-])c2cnncc2c1C + O (water): -102
- CC(=O)Nc1ccc2cnncc2c1C + C (methane) → CC (ethane) + Cc1c(NC=O)ccc2cnncc12: 37
- CC(=O)Nc1ccc2cnncc2c1C + O[N+](=O)[O-] (nitric acid) → CC(=O)Nc1ccc2c([N+](=O)[O-])nncc2c1C + O (water): -103
- CC(=O)Nc1ccc2cnncc2c1C + ClCl (chlorine) → CC(=O)Nc1cc(Cl)c2cnncc2c1C + Cl (hydrogen chloride): -117
- COc1ccc(CS)cc1 + C (methane) → COc1ccc(C)cc1 + CS (methanethiol): 15
- COc1ccc(CS)cc1 + ClCl (chlorine) → COc1ccc(CS)cc1Cl + Cl (hydrogen chloride): -115
- COc1ccc(CS)cc1 + O[N+](=O)[O-] (nitric acid) → COc1ccc(CS)c([N+](=O)[O-])c1 + O (water): -121
- COc1ccc(CS)cc1 + O[N+](=O)[O-] (nitric acid) → COc1ccc(CS)cc1[N+](=O)[O-] + O (water): -103
- COc1ccc(CS)cc1 + ClCl (chlorine) → COc1ccc(C(S)Cl)cc1 + Cl (hydrogen chloride): -116
- COc1ccc(CS)cc1 + ClCl (chlorine) → COc1ccc(CS)c(Cl)c1 + Cl (hydrogen chloride): -125
- COc1ccc(CS)cc1 + ClCl (chlorine) → SCc1ccc(OCCl)cc1 + Cl (hydrogen chloride): -126